Bond dissociation enthalpies (calculated, gas phase, 298.15 K, machine-learned potential, ±1.9 kJ/mol):

O=CCOC(=O)O

bond	radicals formed	bond dissociation enthalpy (kJ/mol)
C-O	[CH2]C=O + [O]C(=O)O	335
C-C	formyl radical ([CH]=O) + [CH2]OC(=O)O	339
C-H	O=C[CH]OC(=O)O + hydrogen atom ([H])	372
C-H	O=[C]COC(=O)O + hydrogen atom ([H])	375
C-O	[O]CC=O + O=[C]O	423
O-H	[O]C(=O)OCC=O + hydrogen atom ([H])	465
C-O	O=[C]OCC=O + hydroxyl radical ([OH])	473

CS(=O)(=O)CSCC=O

bond	radicals formed	bond dissociation enthalpy (kJ/mol)
C-S	C[S](=O)=O + [CH2]SCC=O	271
C-S	CS(=O)(=O)C[S] + [CH2]C=O	289
C-S	methyl radical ([CH3]) + O=CCSC[S](=O)=O	305
C-C	[CH2]SCS(C)(=O)=O + formyl radical ([CH]=O)	324
C-S	[CH2]S(C)(=O)=O + O=CC[S]	324
C-H	CS(=O)(=O)CS[CH]C=O + hydrogen atom ([H])	359
C-H	CS(=O)(=O)CSC[C]=O + hydrogen atom ([H])	372
C-H	CS(=O)(=O)[CH]SCC=O + hydrogen atom ([H])	398
C-H	[CH2]S(=O)(=O)CSCC=O + hydrogen atom ([H])	438